**Reaction enthalpies from bond strengths (computed, isolated molecules, 298.15 K, bond dissociation enthalpies in kJ/mol, ±2 kJ/mol)**

N#CCc1ccn[nH]1 + S → N#CCc1cc(S)n[nH]1 + [H][H]
Broken: C-H in N#CCc1ccn[nH]1 492.0, S-H in S 380.5
Formed: C-S in N#CCc1cc(S)n[nH]1 386.5, H-H in [H][H] 435.4
ΔH = 872.5 - 821.9 = 50.6 kJ/mol

C#CC(C)Cl + ClCl → C#CCl + CC(Cl)Cl
Broken: C-C in C#CC(C)Cl 498.5, Cl-Cl in ClCl 242.0
Formed: C-Cl in C#CCl 458.6, C-Cl in CC(Cl)Cl 333.1
ΔH = 740.5 - 791.7 = -51.2 kJ/mol

O=[N+]([O-])c1ccccc1 + O → O=[N+]([O-])c1ccc(O)cc1 + [H][H]
Broken: C-H in O=[N+]([O-])c1ccccc1 474.3, O-H in O 496.4
Formed: C-O in O=[N+]([O-])c1ccc(O)cc1 472.2, H-H in [H][H] 435.4
ΔH = 970.7 - 907.6 = 63.1 kJ/mol